Enthalpies of isomers of C8H10ClN3O, computed (gas phase, 298.15 K, from a machine-learned potential, ±0.01 eV):

{"isomer": "O=C(c1ccn[nH]1)[C@@H]1C[C@@H](Cl)CN1", "delta_h_relative_to_the_lowest_isomer_listed_ev": 0.000}
{"isomer": "O=C(c1ccn[nH]1)[C@@H]1C[C@H](Cl)CN1", "delta_h_relative_to_the_lowest_isomer_listed_ev": 0.047}